Bonds broken and formed, computed (isolated molecules, 298.15 K, bond dissociation enthalpies in kJ/mol, ±2 kJ/mol)

CCOC1CCCC1SC + Cl (hydrogen chloride) → CCl (chloromethane) + COC1CCCC1SC: ΔH 44.8 kJ/mol
  broken: C-C in CCOC1CCCC1SC 363.5, Cl-H in Cl (hydrogen chloride) 431.1
  formed: C-Cl in CCl (chloromethane) 349.7, C-H in COC1CCCC1SC 400.1